Calculated forces (±0.014 nN), one bond to hydrogen stretched or pressed. Atoms in the order of the SMILES, hydrogens last

molecule,bond,relaxed length (pm),length (pm),"force on H, away from its neighbour (nN)",energy above the relaxed shape (zJ)
CN(/C=C/[Si](C)(C)C)C[N+](=O)[O-],C6–H18,109.3,142.0,-7.146,159